# Calculated enthalpies of isomers (isolated molecules, 298.15 K)

## C8H14N2O2 (±0.9 kJ/mol)

| isomer | enthalpy above the lowest of these (kJ/mol) |
| --- | --- |
| CC(=O)/C=C/N(C)CNC(C)=O | 0.0 |
| CC(=O)/C=C\N(C)CNC(C)=O | 4.1 |

## C11H11F3N4O4 (±4 kJ/mol)

| isomer | enthalpy above the lowest of these (kJ/mol) |
| --- | --- |
| NNC(=O)[C@@H](OC(F)(F)F)c1cc(C(N)=O)c(C=O)cc1N | 0.0 |
| N[C@@]1(/C=N/O)CCc2nc(C(=O)OC(F)(F)F)ncc2[C@H]1O | 141.8 |

## C8H11FO2 (±0.9 kJ/mol)

| isomer | enthalpy above the lowest of these (kJ/mol) |
| --- | --- |
| C=C[C@@H](OC/C=C\F)C(C)=O | 0.0 |
| C=C[C@@H](OC/C=C/F)C(C)=O | 0.9 |